Calculated enthalpies of isomers of C16H13ClO (gas phase, 298.15 K, machine-learned potential, ±0.012 eV)

isomer: ΔH relative to the lowest isomer listed (eV)
Clc1ccc([C@@H]2C=C[C@H](c3ccco3)C=C2)cc1: 0.000
Clc1ccc([C@@H]2C=C[C@@H](c3ccco3)C=C2)cc1: 0.029